Dissociation curves (computed, isolated molecules, molecules kept rigid in the shapes that they have in contact, zero with the same shapes far apart, ±0.4 kJ/mol)

COC[S@@](C)=O and CN(C)C (trimethylamine), S···N

| distance (Å) | interaction energy (kJ/mol) |
| --- | --- |
| 2.93 | -14.5 |
| 3.13 | -24.0 |
| 3.33 | -26.3 |
| 3.53 | -25.1 |
| 3.73 | -22.3 |
| 4.03 | -17.5 |
| 4.33 | -13.3 |
| 4.83 | -8.1 |
| 5.33 | -5.0 |
| 6.33 | -2.0 |
| 7.33 | -1.0 |
| 9.33 | -0.3 |

O=C(O)OCBr and Oc1ccccc1 (phenol), H···O

| distance (Å) | interaction energy (kJ/mol) |
| --- | --- |
| 1.37 | -19.5 |
| 1.57 | -47.6 |
| 1.77 | -53.5 |
| 1.97 | -50.3 |
| 2.17 | -43.9 |
| 2.47 | -33.6 |
| 2.77 | -24.9 |
| 3.27 | -15.1 |
| 3.77 | -9.4 |
| 4.77 | -4.1 |
| 5.77 | -2.0 |
| 7.77 | -0.7 |

C#CC/C=C/S and O=c1cc[nH]c(=O)[nH]1 (uracil), S···O

| distance (Å) | interaction energy (kJ/mol) |
| --- | --- |
| 3.08 | -25.6 |
| 3.28 | -33.0 |
| 3.48 | -34.8 |
| 3.68 | -33.6 |
| 3.88 | -30.8 |
| 4.18 | -25.5 |
| 4.48 | -20.2 |
| 4.98 | -12.9 |
| 5.48 | -7.9 |
| 6.48 | -3.0 |
| 7.48 | -1.3 |
| 9.48 | -0.4 |